Calculated heats of reaction (gas phase, 298.15 K, ±0.04 eV):

reaction	type	heat of reaction (eV)	ΔG (eV)
N#Cc1ccc2ccc(C(=O)O)nc2c1 + ClCl → N#Cc1cc2nc(C(=O)O)ccc2cc1Cl + Cl	chlorination of the aromatic ring	-1.148	-1.126
N#Cc1ccc2ccc(C(=O)O)nc2c1 + CN → CNC(=O)c1ccc2ccc(C#N)cc2n1 + O	condensation of the acid with methylamine	-0.450	-0.436
N#Cc1ccc2ccc(C(=O)O)nc2c1 + C → C#N + Cc1ccc2ccc(C(=O)O)nc2c1	exchange of groups with methane	0.263	0.229
N#Cc1ccc2ccc(C(=O)O)nc2c1 + O[N+](=O)[O-] → N#Cc1ccc2c([N+](=O)[O-])cc(C(=O)O)nc2c1 + O	nitration of the aromatic ring with nitric acid	-0.947	-0.891
N#Cc1ccc2ccc(C(=O)O)nc2c1 + ClCl → N#Cc1ccc2c(Cl)cc(C(=O)O)nc2c1 + Cl	chlorination of the aromatic ring	-1.218	-1.196
N#Cc1ccc2ccc(C(=O)O)nc2c1 + O → NC(=O)c1ccc2ccc(C(=O)O)nc2c1	addition of water to the C≡N bond	-0.827	-0.333
N#Cc1ccc2ccc(C(=O)O)nc2c1 + O[N+](=O)[O-] → N#Cc1ccc2cc([N+](=O)[O-])c(C(=O)O)nc2c1 + O	nitration of the aromatic ring with nitric acid	-0.765	-0.706
N#Cc1ccc2ccc(C(=O)O)nc2c1 → N#Cc1ccc2cccnc2c1 + O=C=O	loss of carbon dioxide	-0.172	-0.646
N#Cc1ccc2ccc(C(N)=O)cc2n1 + O → NC(=O)c1ccc2ccc(C(N)=O)nc2c1	addition of water to the C≡N bond	-1.071	-0.576
N#Cc1ccc2ccc(C(N)=O)cc2n1 + ClCl → N#Cc1ccc2cc(Cl)c(C(N)=O)cc2n1 + Cl	chlorination of the aromatic ring	-1.064	-1.040
N#Cc1ccc2ccc(C(N)=O)cc2n1 + C → C#N + Cc1ccc2ccc(C(N)=O)cc2n1	exchange of groups with methane	0.159	0.116
N#Cc1ccc2ccc(C(N)=O)cc2n1 + O → N + N#Cc1ccc2ccc(C(=O)O)cc2n1	hydrolysis of the C(=O)-N bond	0.028	0.036
N#Cc1ccc2ccc(C(N)=O)cc2n1 + O[N+](=O)[O-] → N#Cc1nc2cc(C(N)=O)ccc2cc1[N+](=O)[O-] + O	nitration of the aromatic ring with nitric acid	-0.927	-0.862
N#Cc1ccc2ccc(C(N)=O)cc2n1 + ClCl → N#Cc1cc(Cl)c2ccc(C(N)=O)cc2n1 + Cl	chlorination of the aromatic ring	-1.219	-1.196
N#Cc1ccc2ccc(C(N)=O)cc2n1 + O[N+](=O)[O-] → N#Cc1ccc2ccc(C(N)=O)c([N+](=O)[O-])c2n1 + O	nitration of the aromatic ring with nitric acid	-0.918	-0.849
N#Cc1ccc2ccc(C(N)=O)cc2n1 + C → Cc1ccc2ccc(C#N)nc2c1 + NC=O	exchange of groups with methane	0.310	0.186